Computed proton affinities of C#CC1CC(CC)C(=O)O1 (gas phase, 298.15 K, from a machine-learned potential, ±0.02 eV)

ion formed: atom; proton affinity (eV)
C#CC1CC(CC)C(=[OH+])O1: O; 8.789